Conformers, calculated (gas phase, atoms numbered as in the SMILES, hydrogens last, ±0.4 kJ/mol):

**C=C(C)[C@@H]1CCc2cc(OC[C@]34CCNC[C@@H]3OCO4)ncc21**

conformer: shape | relative energy (kJ/mol)
1: C1-C2-C4-C5 103°; C8-C9-O10-C11 -172°; C9-O10-C11-C12 -103°; O10-C11-C12-C13 54°; C11 on C12 axial; O20 on C12 equatorial; O18 on C17 equatorial | 0.00
2: C1-C2-C4-C5 100°; C8-C9-O10-C11 169°; C9-O10-C11-C12 -96°; O10-C11-C12-C13 -65° | 8.90
3: C1-C2-C4-C5 5°; C8-C9-O10-C11 173°; C9-O10-C11-C12 -98°; O10-C11-C12-C13 -65° | 10.41
4: C1-C2-C4-C5 -125°; C8-C9-O10-C11 176°; C9-O10-C11-C12 -179°; O10-C11-C12-C13 174° | 10.82
5: C1-C2-C4-C5 99°; C8-C9-O10-C11 178°; C9-O10-C11-C12 -178°; O10-C11-C12-C13 -64° | 11.91

**C=C(C)[C@@H]1CCc2cc(OC[C@]34CCNC[C@H]3OCO4)ncc21**

1: C1-C2-C4-C5 -125°; C8-C9-O10-C11 179°; C9-O10-C11-C12 178°; O10-C11-C12-C13 65° | 0.00
2: C1-C2-C4-C5 98°; C8-C9-O10-C11 -179°; C9-O10-C11-C12 180°; O10-C11-C12-C13 64°; C11 on C12 equatorial; O20 on C12 axial; O18 on C17 equatorial | 1.43
3: C1-C2-C4-C5 102°; C8-C9-O10-C11 180°; C9-O10-C11-C12 -179°; O10-C11-C12-C13 -179° | 1.86
4: C1-C2-C4-C5 100°; C8-C9-O10-C11 178°; C9-O10-C11-C12 -178°; O10-C11-C12-C13 67° | 3.20
5: C1-C2-C4-C5 101°; C8-C9-O10-C11 176°; C9-O10-C11-C12 112°; O10-C11-C12-C13 65° | 4.71

**C=C(C)[C@@H]1NCC[C@H]2CC[C@@H](OC)[C@@]2(NC(C)=O)CN1**

1: C1-C2-C4-N5 109°; C10-C11-O12-C13 -145°; C11-C14-N15-C16 65°; C14-N15-C16-C17 176° | 0.00
2: C1-C2-C4-N5 -119°; C10-C11-O12-C13 -159°; C11-C14-N15-C16 -62°; C14-N15-C16-C17 -170°; hydrogen bond N15-H···N20 2.10 Å | 1.27
3: C1-C2-C4-N5 103°; C10-C11-O12-C13 -82°; C11-C14-N15-C16 64°; C14-N15-C16-C17 177° | 6.02
4: C1-C2-C4-N5 -4°; C10-C11-O12-C13 -84°; C11-C14-N15-C16 64°; C14-N15-C16-C17 176° | 7.56
5: C1-C2-C4-N5 -119°; C10-C11-O12-C13 -142°; C11-C14-N15-C16 66°; C14-N15-C16-C17 174° | 9.59

**C=C(C)[C@@H]1NCC[C@H]2CC[C@@H](OC)[C@]2(NC(C)=O)CN1**

1: C1-C2-C4-N5 99°; C10-C11-O12-C13 -97°; C11-C14-N15-C16 -56°; C14-N15-C16-C17 -174°; hydrogen bond N15-H···N5 1.99 Å | 0.00
2: C1-C2-C4-N5 -104°; C10-C11-O12-C13 -69°; C11-C14-N15-C16 178°; C14-N15-C16-C17 175°; hydrogen bond N15-H···O12 2.07 Å; hydrogen bond N20-H···O18 2.06 Å | 8.60
3: C1-C2-C4-N5 -129°; C10-C11-O12-C13 -71°; C11-C14-N15-C16 -86°; C14-N15-C16-C17 171° | 9.32
4: C1-C2-C4-N5 8°; C10-C11-O12-C13 -71°; C11-C14-N15-C16 -173°; C14-N15-C16-C17 171°; hydrogen bond N15-H···O12 2.11 Å | 14.41
5: C1-C2-C4-N5 136°; C10-C11-O12-C13 -65°; C11-C14-N15-C16 49°; C14-N15-C16-C17 -176°; hydrogen bond N15-H···N20 2.03 Å | 18.28

**C=C(C)Cc1cc(CC(=O)c2ccccc2)cs1**

1: C1-C2-C4-C5 121°; C2-C4-C5-C6 108°; C6-C7-C8-C9 -47°; C7-C8-C9-O10 108°; C8-C9-C11-C12 176° | 0.00
2: C1-C2-C4-C5 111°; C2-C4-C5-C6 -37°; C6-C7-C8-C9 44°; C7-C8-C9-O10 -106°; C8-C9-C11-C12 1° | 1.81
3: C1-C2-C4-C5 115°; C2-C4-C5-C6 -48°; C6-C7-C8-C9 131°; C7-C8-C9-O10 105°; C8-C9-C11-C12 180° | 2.22
4: C1-C2-C4-C5 -1°; C2-C4-C5-C6 84°; C6-C7-C8-C9 -47°; C7-C8-C9-O10 107°; C8-C9-C11-C12 175° | 2.23
5: C1-C2-C4-C5 118°; C2-C4-C5-C6 -56°; C6-C7-C8-C9 128°; C7-C8-C9-O10 106°; C8-C9-C11-C12 -1° | 2.36

**C=C(C)c1cc(C(N)=O)c2c(c1N/C=N/O)CCC[C@@H]2F**

1: C1-C2-C4-C5 -124°; C5-C6-C7-N8 142°; C6-C7-N8-H28 -175°; C11-C12-N13-C14 78°; C12-N13-C14-N15 -12° | 0.00
2: C1-C2-C4-C5 119°; C5-C6-C7-N8 147°; C6-C7-N8-H28 -173°; C11-C12-N13-C14 140°; C12-N13-C14-N15 180° | 3.56
3: C1-C2-C4-C5 77°; C5-C6-C7-N8 52°; C6-C7-N8-H28 172°; C11-C12-N13-C14 71°; C12-N13-C14-N15 -7° | 4.08
4: C1-C2-C4-C5 57°; C5-C6-C7-N8 48°; C6-C7-N8-H28 173°; C11-C12-N13-C14 -138°; C12-N13-C14-N15 -179° | 6.71